Computed proton affinities (isolated molecules, 298.15 K, ±0.5 kcal/mol)

CS(=O)(=O)C1CCCNC1C(=O)Oc1cc(O)on1

ion formed: atom, proton affinity (kcal/mol)
- CS(=O)(=O)C1CCC[NH2+]C1C(=O)Oc1cc(O)on1: N, 227.4
- CS(=O)(=O)C1CCCNC1C(=O)Oc1cc(O)o[nH+]1: N, 219.7
- CS(=O)(=O)C1CCCNC1C(=[OH+])Oc1cc(O)on1: O, 206.5
- CS(=O)(=O)C1CCCNC1C(=O)Oc1cc([OH2+])on1: O, 162.9

ON=CC1CCCCC1

- O[NH+]=CC1CCCCC1: N, 208.3
- [OH2+]N=CC1CCCCC1: O, 185.4

N#CCCCBr

- [NH+]#CCCCBr: N, 190.2